Calculated conformers (isolated molecules, atoms numbered as in the SMILES, hydrogens last, machine-learned potential, ±0.4 kJ/mol):

**C1CC[C@@H]2C[C@@H]3CNCCCC[C@H]3C[C@@H]2CC1**

conformer,shape,relative energy (kJ/mol)
1,C3 on C4 equatorial; C7 on C6 equatorial; C12 on C13 equatorial; C16 on C15 axial,0.0
2,differs in other angles,17.4
3,C3 on C4 equatorial; C7 on C6 equatorial; C12 on C13 equatorial; C16 on C15 axial,25.8
4,differs in other angles,28.5
5,differs in other angles,32.5

**O=C(Nc1ccccc1)N[C@@H]1CCCCCCO1**

conformer,shape,relative energy (kJ/mol)
1,O1-C2-N3-C4 1°; C2-N3-C4-C5 -8°; O1-C2-N10-C11 158°; C2-N10-C11-C12 -162°; hydrogen bond N3-H···O18 2.00 Å,0.0
2,O1-C2-N3-C4 -164°; C2-N3-C4-C5 -140°; O1-C2-N10-C11 27°; C2-N10-C11-C12 -166°,0.5
3,O1-C2-N3-C4 0°; C2-N3-C4-C5 0°; O1-C2-N10-C11 15°; C2-N10-C11-C12 -156°,0.7
4,O1-C2-N3-C4 6°; C2-N3-C4-C5 177°; O1-C2-N10-C11 -149°; C2-N10-C11-C12 55°; hydrogen bond N3-H···O18 1.97 Å,3.6
5,O1-C2-N3-C4 6°; C2-N3-C4-C5 -14°; O1-C2-N10-C11 10°; C2-N10-C11-C12 -91°,6.9

**CS(=O)(=O)COc1cccc(F)c1**

conformer,shape,relative energy (kJ/mol)
1,C1-S2-C5-O6 -54°; S2-C5-O6-C7 -99°; C5-O6-C7-C8 26°,0.0
2,C1-S2-C5-O6 -57°; S2-C5-O6-C7 180°; C5-O6-C7-C8 1°,4.3
3,C1-S2-C5-O6 -61°; S2-C5-O6-C7 96°; C5-O6-C7-C8 -173°,8.9